## Bonds broken and formed, calculated (gas phase, 298.15 K, bond dissociation enthalpies in kJ/mol, machine-learned potential, ±2 kJ/mol)

CC1CCN(S(C)(=O)=O)CC1 + O (water) -> CS(=O)(=O)N1CCC(CO)CC1 + [H][H] (hydrogen): ΔH 93 kJ/mol
  broken: C-H in CC1CCN(S(C)(=O)=O)CC1 428, O-H in O (water) 496
  formed: C-O in CS(=O)(=O)N1CCC(CO)CC1 396, H-H in [H][H] (hydrogen) 435

CCC1CCN(Br)CC1 + ClCl (chlorine) -> CC(Cl)C1CCN(Br)CC1 + Cl (hydrogen chloride): ΔH -131 kJ/mol
  broken: C-H in CCC1CCN(Br)CC1 414, Cl-Cl in ClCl (chlorine) 242
  formed: C-Cl in CC(Cl)C1CCN(Br)CC1 356, H-Cl in Cl (hydrogen chloride) 431

CCC1CCN(CN)CC1 + C (methane) -> CC1CCN(CN)CC1 + CC (ethane): ΔH 9 kJ/mol
  broken: C-C in CCC1CCN(CN)CC1 369, C-H in C (methane) 438
  formed: C-C in CC1CCN(CN)CC1 375, C-H in CC (ethane) 423